# Vibrations of CSC(O)(O)Cc1ccc([N+](=O)[O-])cc1, C9H11NO4S (computed, isolated molecules, harmonic)

Vibrational wavenumbers, cm⁻¹: 32, 46, 49, 64, 83, 142, 150, 190, 216, 247, 303, 311, 330, 358, 389, 416, 420, 434, 460, 493, 529, 572, 640, 649, 700, 736, 746, 787, 822, 855, 871, 887, 924, 937, 982, 987, 990, 1000, 1037, 1084, 1107, 1126, 1134, 1199, 1231, 1252, 1307, 1336, 1337, 1347, 1361, 1386, 1403, 1448, 1472, 1478, 1491, 1534, 1586, 1649, 1654, 3054, 3076, 3133, 3141, 3168, 3184, 3205, 3234, 3235, 3760, 3797
Zero-point energy: 123.9 kcal/mol
Entropy at 298.15 K (vibrations below 60 cm^-1 counted as 60): 514.4 J/(mol K)
Rotational constants (GHz): 1.684, 0.221, 0.208